## Isomers, computed (isolated molecules, 298.15 K)

### C14H17NO2 (±0.03 eV)

| isomer | ΔH relative to the lowest isomer listed (eV) |
| --- | --- |
| C=C[C@@H](OC(=O)CC1CC1)c1ccc(N)cc1 | 0.000 |
| CC(C)[C@@H]1CCC=C1c1ccc([N+](=O)[O-])cc1 | 1.662 |

### C9H19P (±0.009 eV)

| isomer | ΔH relative to the lowest isomer listed (eV) |
| --- | --- |
| C[C@@H]1CCC[C@H](P(C)C)C1 | 0.000 |
| C[C@@H]1CCC[C@@H](P(C)C)C1 | 0.058 |

### C6H9F2N (±0.018 eV)

| isomer | ΔH relative to the lowest isomer listed (eV) |
| --- | --- |
| N=C(CC(F)F)C1CC1 | 0.000 |
| NCC=C=CCC(F)F | 0.588 |